Binding of pairs of molecules, computed (isolated molecules, best geometry found, against the relaxed molecules far apart, ±0.4 kJ/mol):

pair	binding energy (kJ/mol)
tetramethylammonium, C[N+](C)(C)C with ethylene, C=C	21
CSC/C=N/O with c1cnc[nH]1	37
CO[SiH3] with pyrrole, c1cc[nH]c1	24

23
C[N+](C)(C)C and C=C, binding energy 21 kJ/mol
C -0.023 1.222 -0.929
N -0.706 -0.101 -0.840
C -1.472 -0.175 0.437
C -1.637 -0.263 -1.993
C 0.317 -1.187 -0.866
H 0.536 1.263 -1.859
H 0.646 1.317 -0.079
H -0.777 2.003 -0.909
H -2.214 0.617 0.442
H -0.776 -0.050 1.261
H -1.958 -1.144 0.495
H -1.064 -0.208 -2.913
H -2.126 -1.229 -1.913
H -2.373 0.535 -1.960
H -0.191 -2.144 -0.801
H 0.870 -1.119 -1.798
H 0.982 -1.049 -0.019
C 1.632 -0.143 2.734
C 2.333 0.711 1.989
H 0.908 0.205 3.458
H 1.798 -1.211 2.680
H 3.094 0.370 1.300
H 2.199 1.780 2.083

22
CSC/C=N/O and c1cnc[nH]1, binding energy 37 kJ/mol
C -0.573 -3.826 -3.066
S 0.674 -2.995 -2.068
C 0.069 -1.294 -2.249
C 1.085 -0.347 -1.716
N 0.811 0.328 -0.669
O 1.854 1.156 -0.301
H -0.337 -4.887 -3.055
H -1.566 -3.680 -2.646
H -0.549 -3.468 -4.093
H -0.868 -1.169 -1.710
H -0.098 -1.111 -3.312
H 2.051 -0.249 -2.205
H 1.511 1.586 0.511
C -0.569 2.742 3.800
C 0.573 2.900 3.069
N 0.534 2.096 1.952
C -0.615 1.461 2.008
N -1.318 1.820 3.108
H -0.906 3.184 4.717
H 1.414 3.536 3.276
H -0.957 0.746 1.280
H -2.220 1.470 3.370

19
CO[SiH3] and c1cc[nH]c1, binding energy 24 kJ/mol
C 2.182 0.899 -0.336
O 1.313 0.133 -1.165
Si 1.755 -0.267 -2.698
H 2.409 1.860 -0.798
H 1.675 1.070 0.610
H 3.111 0.360 -0.150
H 2.988 -1.078 -2.680
H 0.632 -1.030 -3.256
H 2.010 0.955 -3.487
C -2.163 -0.896 2.363
C -2.800 0.241 1.797
C -2.061 0.617 0.701
N -1.007 -0.246 0.584
C -1.060 -1.170 1.590
H -2.476 -1.450 3.231
H -3.694 0.725 2.150
H -2.201 1.420 0.000
H -0.293 -0.200 -0.128
H -0.318 -1.944 1.671